Enthalpies of isomers, calculated (isolated molecules, 298.15 K)

**C7H8N2O2 (±0.02 eV)**

isomer: enthalpy above the lowest of these (eV)
CC(=O)Nc1cccnc1O: 0.000
NC(=O)c1ncccc1CO: 0.228
NCc1ncccc1C(=O)O: 0.282
CC(=O)Oc1cccnc1N: 0.335
O=[N+]([O-])CNc1ccccc1: 3.440
CNc1cccc([N+](=O)[O-])c1: 3.501

**C11H25BN3O2P (±0.012 eV)**

CN(C)C[P@](C)[C@@]1(B(O)O)C[C@H]2CNCN[C@H]2C1: 0.000
CN(C)C[P@](C)[C@]1(B(O)O)C[C@H]2CNCN[C@H]2C1: 0.053
CN(C)C[P@](C)[C@]1(B(O)O)C[C@@H]2CNCN[C@@H]2C1: 0.139
CN(C)C[P@](C)[C@]1(B(O)O)C[C@H]2CNCN[C@@H]2C1: 0.323

**C9H18 (±0.008 eV)**

CC/C=C/CC(C)(C)C: 0.000
CC/C=C\CC(C)(C)C: 0.041

**C13H18N4O5 (±0.014 eV)**

O=C(N[C@H]1CCOc2conc21)[C@@H]1CC[C@@H]([N+](=O)[O-])CNC1: 0.000
O=C(N[C@H]1CCOc2conc21)[C@H]1CC[C@H]([N+](=O)[O-])CNC1: 0.004
O=C(N[C@H]1CCOc2conc21)[C@H]1CC[C@@H]([N+](=O)[O-])CNC1: 0.016
O=C(N[C@H]1CCOc2conc21)[C@@H]1CC[C@H]([N+](=O)[O-])CNC1: 0.020

**C11H17BN4O2 (±0.012 eV)**

OB(O)C[C@H](c1cnncn1)[C@]12CC[C@H]1CCN2: 0.000
OB(O)C[C@H](c1cnncn1)[C@@]12CC[C@@H]1CCN2: 0.028

**C16H26N2O (±0.013 eV)**

CCN(C[C@H](C/C=N/O)C(C)(C)C)c1ccccc1: 0.000
CCN(C[C@H](C/C=N\O)C(C)(C)C)c1ccccc1: 0.002